Enthalpies of isomers, calculated (gas phase, 298.15 K, machine-learned potential, ±0.012 eV)

C14H17N5O4S

isomer: relative enthalpy (eV)
C#CC(=O)[C@H](C)[C@]1(N(C)c2nnsc2C(C)=O)NCC[C@@H]1[N+](=O)[O-]: 0.072
C#CC(=O)[C@H](C)[C@]1(N(C)c2nnsc2C(C)=O)NCC[C@H]1[N+](=O)[O-]: 0.030
C#CC(=O)[C@H](C)[C@@]1(N(C)c2nnsc2C(C)=O)NCC[C@@H]1[N+](=O)[O-]: 0.019
C#CC(=O)[C@H](C)[C@@]1(N(C)c2nnsc2C(C)=O)NCC[C@H]1[N+](=O)[O-]: 0.000

C12H15N

C/C(=C\C1CC1)c1ccc(N)cc1: 0.068
C/C(=C/C1CC1)c1ccc(N)cc1: 0.000

C14H15NO3

C=C(C)[C@H]1C(=O)NC(=O)[C@H]1c1ccc(OC)cc1: 0.080
C=C(C)[C@H]1C(=O)NC(=O)[C@@H]1c1ccc(OC)cc1: 0.000